A distorted molecule, computed positions (Å), displacements from the relaxed shape (Å), forces (kcal/mol/Å, ±0.2) and work on the way back, half of force times distance (kcal/mol). Atoms in the order of the SMILES, hydrogens last

C=C(C)[C@H]1NC(=O)[C@@H]1CC#N

{"atoms": ["C", "C", "C", "C", "N", "C", "O", "C", "C", "C", "N", "H", "H", "H", "H", "H", "H", "H", "H", "H", "H"],
 "positions": [[-2.505, 0.488, -0.212], [-1.353, 0.659, 0.394], [-0.921, 1.882, 1.072], [-0.272, -0.364, 0.231], [-0.62, -1.608, -0.43], [0.329, -1.507, -1.349], [0.835, -2.307, -2.209], [0.724, -0.2, -0.788], [2.266, -0.089, -0.404], [2.599, -1.072, 0.688], [2.77, -1.8, 1.547], [-2.862, -0.37, -0.761], [-3.369, 1.362, -0.171], [-0.047, 2.364, 0.602], [-0.676, 1.683, 2.169], [-1.725, 2.641, 1.051], [0.089, -0.595, 1.276], [-1.235, -2.412, -0.153], [0.551, 0.622, -1.499], [2.491, 0.891, -0.041], [2.841, -0.312, -1.322]],
 "displacements": [[0.058, -0.042, -0.024], [0.006, -0.017, 0.03], [0.013, -0.027, -0.03], [0.033, 0.02, -0.046], [0.034, 0.011, -0.004], [-0.027, 0.038, -0.006], [0.078, -0.022, -0.009], [-0.076, -0.028, 0.018], [0.008, 0.005, -0.027], [0.021, 0.003, 0.026], [-0.012, 0.042, 0.045], [-0.03, 0.001, -0.041], [-0.067, 0.047, -0.051], [0.001, 0.012, -0.04], [-0.005, 0.013, 0.034], [-0.001, -0.015, -0.059], [-0.038, -0.023, 0.012], [-0.013, -0.01, -0.006], [-0.014, -0.018, -0.007], [-0.008, -0.007, -0.046], [-0.053, -0.029, -0.08]],
 "forces": [[-92.8, 61.5, -4.5], [21.2, -14.1, -25.4], [-2.8, 31.3, 40.7], [-52.8, -20.7, 96.8], [-63.4, -53.9, 20.2], [66.2, -94.2, -82.8], [-46.8, 67.1, 64.5], [108.4, 64.8, -52.7], [-24.5, -40.7, 0.3], [-13.6, 49.2, -60.5], [8.0, -31.3, 36.9], [11.2, -5.1, 1.3], [55.8, -51.0, 1.3], [-3.2, -9.3, 3.9], [-3.5, 5.9, -32.1], [8.3, -9.2, 2.1], [5.2, 6.8, -23.2], [22.4, 29.2, -10.6], [-3.2, -2.8, 6.8], [3.8, 14.4, 2.9], [-4.1, 1.9, 14.1]],
 "work": [[3.9], [0.2], [1.1], [3.3], [1.4], [2.4], [2.9], [5.5], [0.2], [0.9], [-0.1], [0.2], [3.1], [0.1], [0.5], [0.0], [0.3], [0.3], [0.0], [0.1], [0.5]]}

Sum of the work: 26.7 kcal/mol. Energy above the relaxed shape: 27.4 kcal/mol